# Geometry (computed, isolated molecules, Å, at the energy minimum)

22
C7H12O3
C -0.065 0.674 -1.859
H -2.702 1.496 -4.363
C -1.085 1.003 -2.852
H 0.707 2.162 2.069
C -0.611 -0.260 -0.782
H -0.496 0.867 2.268
O 1.004 0.580 0.861
H 1.310 -2.580 1.848
H 1.148 -1.067 2.773
O 1.493 -1.247 -0.290
H 0.305 1.594 -1.405
H 0.784 0.201 -2.350
H -0.054 -2.360 2.963
H 2.293 -0.895 0.111
H -0.567 1.943 0.856
C -1.949 1.264 -3.652
C 0.603 -1.860 2.259
C 0.423 -0.568 0.284
C 0.099 1.428 1.550
H -0.913 -1.208 -1.222
O -0.235 -1.336 1.241
H -1.492 0.169 -0.308

Structure: C#CCCC(O)(OC)OC

29
C12H14O3
C 0.535 1.682 -0.618
H 0.553 -0.007 -1.961
H -0.828 1.753 3.504
H -1.063 -2.323 -0.952
C -0.621 1.292 0.298
C -0.764 1.400 -2.757
C -1.244 1.383 2.573
C -1.782 1.663 -3.348
H 1.468 1.365 -0.158
H 0.537 2.770 -0.664
C 2.026 -1.992 1.323
C 1.817 -3.180 0.635
H -2.669 1.892 -3.886
C 0.698 -3.303 -0.184
C 0.459 1.078 -2.022
C 0.028 -1.056 0.373
H 1.311 1.437 -2.599
O -0.938 -0.098 0.196
H 2.511 -4.000 0.738
C 1.137 -0.926 1.207
H -1.424 0.312 2.648
O -1.802 1.938 -0.022
C -0.191 -2.247 -0.319
H -2.175 1.897 2.352
O -0.261 1.658 1.577
H 2.885 -1.887 1.971
H -2.017 1.734 -0.940
H 1.297 -0.015 1.760
H 0.518 -4.222 -0.723

Structure: C#CCC[C@](O)(OC)Oc1ccccc1

27
C11H13NO2
H -3.082 -1.159 -2.831
C 0.549 -0.990 2.558
H 1.788 0.831 1.022
C 0.304 -1.177 1.057
H -0.168 2.780 0.462
C 2.831 0.279 3.116
H 0.655 -0.431 -4.355
C -1.650 -0.556 -1.351
H -2.352 -0.593 -0.530
O 1.360 0.826 0.157
H 1.116 -1.744 0.601
H 1.551 0.166 -2.115
C 0.012 -0.462 -3.485
N -1.252 -0.827 -3.706
H -0.281 -0.431 2.987
C -0.328 -0.176 -1.135
H 0.566 -1.971 3.033
C 0.520 -0.130 -2.232
C -1.069 2.170 0.451
C 1.800 -0.301 2.878
H -1.823 2.616 1.092
O -0.814 0.877 0.984
H 3.738 0.781 3.342
C -2.058 -0.866 -2.640
H -0.613 -1.752 0.936
H -1.449 2.110 -0.570
C 0.150 0.130 0.275

Structure: C#CCC[C@](O)(OC)c1ccncc1

25
C8H14O3
H -1.048 1.207 1.342
H 0.865 -3.292 -0.712
C -0.589 2.883 -0.741
H -2.259 1.923 -1.742
C -0.464 -2.339 1.302
H -0.331 -3.413 1.310
O 1.084 0.528 -0.007
C -1.085 0.292 -0.902
C 0.013 -1.610 0.294
H 2.942 0.862 0.695
H -2.001 -0.289 -0.786
H -0.989 -1.879 2.124
O -1.636 2.513 0.181
H -0.770 3.821 -1.249
H 1.713 0.655 1.967
C -0.165 -0.100 0.259
H 0.220 -2.067 -1.802
H 2.314 -0.756 1.078
C 2.061 0.303 0.997
O -0.691 0.316 1.482
H 1.737 -1.772 -0.978
H -0.620 -0.010 -1.841
H 0.411 2.696 -0.383
C -1.462 1.748 -1.027
C 0.750 -2.220 -0.861

Structure: C=C(C)[C@](O)(C[C@@H]1CO1)OC

27
C8H15NO3
H -1.367 -0.302 -3.141
H -0.991 0.510 1.875
H 0.754 -3.574 1.702
C 0.698 -1.437 2.104
H -0.957 3.910 -0.779
O 1.111 -0.477 2.745
H 0.685 3.334 -0.403
O -0.890 2.031 -0.060
H 1.201 0.849 1.316
H -0.517 -2.102 0.614
C -0.158 0.199 -1.448
C -0.934 -0.046 0.941
C 1.275 -2.815 2.281
H 2.321 -2.789 1.985
H 1.234 -3.072 3.337
C -0.160 0.820 -0.061
H -1.822 1.217 -2.352
C 0.947 -0.340 -1.963
H -1.946 -0.209 0.581
H 1.879 -0.316 -1.420
H -0.143 2.759 -1.862
C -1.468 0.201 -2.181
O 1.154 1.008 0.362
N -0.306 -1.318 1.203
H 0.931 -0.798 -2.943
H -2.250 -0.306 -1.613
C -0.282 3.061 -0.821

Structure: C=C(C)[C@](O)(CNC(C)=O)OC

21
C6H12O3
H -1.779 0.845 1.070
H 2.370 -0.704 1.033
C 1.511 -1.355 0.978
O 1.382 1.185 0.099
O -0.834 2.659 0.707
H 1.626 -2.387 1.279
H -1.660 -1.456 1.157
C 0.144 0.539 0.137
H -0.627 -2.809 0.700
H 1.182 2.127 0.153
H 1.179 0.598 -2.319
C 0.332 -0.904 0.550
C 0.226 0.085 -2.200
H -0.378 1.255 2.090
H -1.321 -1.746 -0.536
H -1.199 2.679 -0.183
C -0.786 1.294 1.083
C -0.884 -1.780 0.462
O -0.515 0.630 -1.119
H 0.414 -0.980 -2.052
H -0.383 0.225 -3.088

Structure: C=C(C)[C@](O)(CO)OC